**Computed bond dissociation enthalpy by substituent (isolated molecules, 298.15 K, ±0.6 kcal/mol)**

substituent	molecule	product	bond dissociation enthalpy (kcal/mol)
amino	Nc1ccc2c([N+](=O)[O-])c[nH]c2c1	Nc1ccc2c([N+](=O)[O-])[c][nH]c2c1 + [H]	122.0
acetamido	CC(=O)Nc1ccc2c([N+](=O)[O-])c[nH]c2c1	CC(=O)Nc1ccc2c([N+](=O)[O-])[c][nH]c2c1 + [H]	122.0
mercapto	O=[N+]([O-])c1c[nH]c2cc(S)ccc12	O=[N+]([O-])c1[c][nH]c2cc(S)ccc12 + [H]	122.1
carbamoyl	NC(=O)c1ccc2c([N+](=O)[O-])c[nH]c2c1	NC(=O)c1ccc2c([N+](=O)[O-])[c][nH]c2c1 + [H]	122.0
formyl	O=Cc1ccc2c([N+](=O)[O-])c[nH]c2c1	O=Cc1ccc2c([N+](=O)[O-])[c][nH]c2c1 + [H]	122.0
methyl	Cc1ccc2c([N+](=O)[O-])c[nH]c2c1	Cc1ccc2c([N+](=O)[O-])[c][nH]c2c1 + [H]	121.9
methoxy	COc1ccc2c([N+](=O)[O-])c[nH]c2c1	COc1ccc2c([N+](=O)[O-])[c][nH]c2c1 + [H]	122.1
methylthio	CSc1ccc2c([N+](=O)[O-])c[nH]c2c1	CSc1ccc2c([N+](=O)[O-])[c][nH]c2c1 + [H]	122.0

substituent	molecule	product	bond dissociation enthalpy (kcal/mol)
nitro	O=Cc1cc2cccc([N+](=O)[O-])c2[nH]1	O=Cc1cc2c[c]cc([N+](=O)[O-])c2[nH]1 + [H]	114.1
benzyl	O=Cc1cc2cccc(Cc3ccccc3)c2[nH]1	O=Cc1cc2c[c]cc(Cc3ccccc3)c2[nH]1 + [H]	113.1
acetamido	CC(=O)Nc1cccc2cc(C=O)[nH]c12	CC(=O)Nc1c[c]cc2cc(C=O)[nH]c12 + [H]	113.5
acetoxy	CC(=O)Oc1cccc2cc(C=O)[nH]c12	CC(=O)Oc1c[c]cc2cc(C=O)[nH]c12 + [H]	113.4
cyclopropyl	O=Cc1cc2cccc(C3CC3)c2[nH]1	O=Cc1cc2c[c]cc(C3CC3)c2[nH]1 + [H]	113.1
formyl	O=Cc1cc2cccc(C=O)c2[nH]1	O=Cc1cc2c[c]cc(C=O)c2[nH]1 + [H]	113.7
hydroxy	O=Cc1cc2cccc(O)c2[nH]1	O=Cc1cc2c[c]cc(O)c2[nH]1 + [H]	113.2
ethynyl	C#Cc1cccc2cc(C=O)[nH]c12	C#Cc1c[c]cc2cc(C=O)[nH]c12 + [H]	113.5

substituent	molecule	product	bond dissociation enthalpy (kcal/mol)
carbamoyl	CCc1ccncc1C(N)=O	CCc1c[c]ncc1C(N)=O + [H]	107.7
amino	CCc1ccncc1N	CCc1c[c]ncc1N + [H]	108.2
phenyl	CCc1ccncc1-c1ccccc1	CCc1c[c]ncc1-c1ccccc1 + [H]	107.3
acetyl	CCc1ccncc1C(C)=O	CCc1c[c]ncc1C(C)=O + [H]	107.6
fluoro	CCc1ccncc1F	CCc1c[c]ncc1F + [H]	108.3
cyano	CCc1ccncc1C#N	CCc1c[c]ncc1C#N + [H]	107.9
chloro	CCc1ccncc1Cl	CCc1c[c]ncc1Cl + [H]	108.1
methylsulfonyl	CCc1ccncc1S(C)(=O)=O	CCc1c[c]ncc1S(C)(=O)=O + [H]	107.8